**Deprotonation enthalpies of FC(F)(F)C1CCCC(S)N1 (calculated, isolated molecules, 298.15 K, ±2 kJ/mol)**

| ion formed | atom | deprotonation enthalpy (kJ/mol) |
| --- | --- | --- |
| FC(F)(F)C1CCCC([S-])N1 | S | 1432 |